Bond lengths and angles, computed (isolated molecules, atoms numbered as in the SMILES, hydrogens last)

**COCBOC(F)(F)F**

{"bond": "C1-O2", "length_angstrom": 1.408}
{"bond": "O2-C3", "length_angstrom": 1.411}
{"bond": "C3-B4", "length_angstrom": 1.561}
{"bond": "B4-O5", "length_angstrom": 1.375}
{"bond": "O5-C6", "length_angstrom": 1.351}
{"bond": "C6-F7", "length_angstrom": 1.330}
{"bond": "C6-F8", "length_angstrom": 1.320}
{"bond": "C6-F9", "length_angstrom": 1.330}
{"bond": "C1-H10", "length_angstrom": 1.095}
{"bond": "C1-H11", "length_angstrom": 1.086}
{"bond": "C1-H12", "length_angstrom": 1.094}
{"bond": "C3-H13", "length_angstrom": 1.101}
{"bond": "C3-H14", "length_angstrom": 1.101}
{"bond": "B4-H15", "length_angstrom": 1.185}

{"angle": "C1-O2-C3", "value_degrees": 111.5}
{"angle": "O2-C3-B4", "value_degrees": 111.0}
{"angle": "C3-B4-O5", "value_degrees": 115.2}
{"angle": "B4-O5-C6", "value_degrees": 120.9}
{"angle": "O5-C6-F7", "value_degrees": 111.7}
{"angle": "O5-C6-F8", "value_degrees": 108.7}
{"angle": "O5-C6-F9", "value_degrees": 111.8}
{"angle": "F7-C6-F8", "value_degrees": 108.4}
{"angle": "F7-C6-F9", "value_degrees": 107.8}
{"angle": "F8-C6-F9", "value_degrees": 108.4}

**COCBc1ccc(OC)cc1**

{"bond": "C1-O2", "length_angstrom": 1.407}
{"bond": "O2-C3", "length_angstrom": 1.415}
{"bond": "C3-B4", "length_angstrom": 1.565}
{"bond": "B4-C5", "length_angstrom": 1.531}
{"bond": "C5:C6", "length_angstrom": 1.413}
{"bond": "C6:C7", "length_angstrom": 1.379}
{"bond": "C7:C8", "length_angstrom": 1.399}
{"bond": "C8-O9", "length_angstrom": 1.353}
{"bond": "O9-C10", "length_angstrom": 1.416}
{"bond": "C8:C11", "length_angstrom": 1.394}
{"bond": "C11:C12", "length_angstrom": 1.390}
{"bond": "C12:C5", "length_angstrom": 1.403}
{"bond": "C1-H13", "length_angstrom": 1.095}
{"bond": "C1-H14", "length_angstrom": 1.087}
{"bond": "C1-H15", "length_angstrom": 1.095}
{"bond": "C3-H16", "length_angstrom": 1.103}
{"bond": "C3-H17", "length_angstrom": 1.103}
{"bond": "B4-H18", "length_angstrom": 1.198}
{"bond": "C6-H19", "length_angstrom": 1.080}
{"bond": "C7-H20", "length_angstrom": 1.081}
{"bond": "C10-H21", "length_angstrom": 1.091}
{"bond": "C10-H22", "length_angstrom": 1.084}
{"bond": "C10-H23", "length_angstrom": 1.091}
{"bond": "C11-H24", "length_angstrom": 1.079}
{"bond": "C12-H25", "length_angstrom": 1.082}

{"angle": "C1-O2-C3", "value_degrees": 111.6}
{"angle": "O2-C3-B4", "value_degrees": 116.5}
{"angle": "C3-B4-C5", "value_degrees": 128.4}
{"angle": "B4-C5-C6", "value_degrees": 124.3}
{"angle": "B4-C5-C12", "value_degrees": 118.8}
{"angle": "C6-C5-C12", "value_degrees": 117.0}
{"angle": "C5-C6-C7", "value_degrees": 121.4}
{"angle": "C6-C7-C8", "value_degrees": 120.1}
{"angle": "C7-C8-O9", "value_degrees": 115.6}
{"angle": "C7-C8-C11", "value_degrees": 120.2}
{"angle": "O9-C8-C11", "value_degrees": 124.2}
{"angle": "C8-O9-C10", "value_degrees": 117.3}
{"angle": "C8-C11-C12", "value_degrees": 118.8}
{"angle": "C11-C12-C5", "value_degrees": 122.5}